## Reaction thermochemistry, calculated (gas phase, 298.15 K, ±0.7 kcal/mol)

reaction: heat of reaction (kcal/mol)
CC(C)C(C)Cl + ClCl (chlorine) -> CC(Cl)C(C)(C)Cl + Cl (hydrogen chloride): -32.2
CC(C)C(C)Cl + O (water) -> CC(C)C(C)O + Cl (hydrogen chloride): 5.8
CC(=O)C1CCN(CO)CC1 + ClCl (chlorine) -> CC(=O)C1CCN(C(O)Cl)CC1 + Cl (hydrogen chloride): -34.2
CC(=O)C1CCN(CO)CC1 + C#N (hydrogen cyanide) -> CC(O)(C#N)C1CCN(CO)CC1: -10.8
O=C1CCC(Cl)CC1Br -> O=C1C=CC(Cl)CC1 + Br (hydrogen bromide): 13.3
O=C1CCC(Cl)CC1Br + NO (hydroxylamine) -> ON=C1CCC(Cl)CC1Br + O (water): -12.4
NCc1ccccc1C=O + NO (hydroxylamine) -> NCc1ccccc1C=NO + O (water): -12.3
NCc1ccccc1C=O + ClCl (chlorine) -> NCc1c(Cl)cccc1C=O + Cl (hydrogen chloride): -27.8
O=Cc1cccc(C(=O)NCF)c1 + O[N+](=O)[O-] (nitric acid) -> O=Cc1cc(C(=O)NCF)ccc1[N+](=O)[O-] + O (water): -23.6
O=Cc1cccc(C(=O)NCF)c1 + O (water) -> O=C(NCF)c1cccc(C(O)O)c1: -1.3
BrCSCOc1ccccc1 + O[N+](=O)[O-] (nitric acid) -> O=[N+]([O-])c1ccccc1OCSCBr + O (water): -24.4
BrCSCOc1ccccc1 + O[N+](=O)[O-] (nitric acid) -> O=[N+]([O-])c1cccc(OCSCBr)c1 + O (water): -29.9
OCC=Cc1ccc(C(F)(F)F)cc1 + Cl (hydrogen chloride) -> OCCC(Cl)c1ccc(C(F)(F)F)cc1: -13.1
OCC=Cc1ccc(C(F)(F)F)cc1 + Cl (hydrogen chloride) -> OCC(Cl)Cc1ccc(C(F)(F)F)cc1: -15.6